## Bonds broken and formed, calculated (gas phase, 298.15 K, bond dissociation enthalpies in kJ/mol, ±2 kJ/mol)

CC(=O)c1cnccc1CN + O (water) -> NCc1ccncc1O + CC=O (acetaldehyde): ΔH 43.3 kJ/mol
  broken: C-C in CC(=O)c1cnccc1CN 405.2, O-H in O (water) 496.4
  formed: C-O in NCc1ccncc1O 485.4, C-H in CC=O (acetaldehyde) 372.9